Molecules relaxed and distorted, computed positions (Å). Atoms in the order of the SMILES, hydrogens last

# FC(F)C1CCCC1

Relaxed:
{"atoms": ["F", "C", "F", "C", "C", "C", "C", "C", "H", "H", "H", "H", "H", "H", "H", "H", "H", "H"],
 "positions": [[-1.804, 1.244, 2.052], [-1.74, 0.955, 0.722], [-2.948, 0.43, 0.377], [-0.639, -0.024, 0.448], [0.746, 0.519, 0.796], [1.709, -0.412, 0.043], [0.897, -0.994, -1.14], [-0.502, -0.369, -1.034], [-1.62, 1.897, 0.184], [-0.849, -0.926, 1.028], [0.829, 1.539, 0.41], [0.931, 0.557, 1.866], [2.044, -1.213, 0.7], [2.599, 0.119, -0.29], [0.828, -2.077, -1.051], [1.359, -0.782, -2.102], [-1.293, -1.022, -1.394], [-0.547, 0.556, -1.616]]}

6.082 eV higher:
{"atoms": ["F", "C", "F", "C", "C", "C", "C", "C", "H", "H", "H", "H", "H", "H", "H", "H", "H", "H"],
 "positions": [[-1.819, 1.258, 2.147], [-1.559, 1.041, 0.682], [-2.912, 0.456, 0.506], [-0.351, 0.08, 0.319], [0.788, 0.458, 0.638], [1.609, -0.47, 0.038], [0.963, -0.985, -1.111], [-0.436, -0.267, -1.098], [-1.561, 1.879, 0.173], [-0.91, -1.048, 1.008], [0.845, 1.475, 0.416], [1.009, 0.668, 1.677], [2.024, -1.134, 0.697], [2.551, 0.244, -0.323], [0.859, -2.042, -0.946], [1.435, -0.782, -2.174], [-1.291, -0.928, -1.366], [-0.536, 0.623, -1.646]]}

# OCC[C@H](Cl)c1ccccc1

Relaxed:
{"atoms": ["O", "C", "C", "C", "Cl", "C", "C", "C", "C", "C", "C", "H", "H", "H", "H", "H", "H", "H", "H", "H", "H", "H"],
 "positions": [[-1.014, -0.696, 2.628], [-0.653, -1.57, 1.565], [-1.612, -1.322, 0.42], [-1.567, 0.125, -0.055], [-2.784, 0.328, -1.369], [-0.205, 0.551, -0.526], [0.523, 1.468, 0.227], [1.811, 1.83, -0.156], [2.38, 1.276, -1.296], [1.656, 0.358, -2.053], [0.372, -0.004, -1.669], [-0.391, -0.817, 3.345], [0.375, -1.379, 1.242], [-0.728, -2.614, 1.878], [-2.628, -1.556, 0.738], [-1.358, -1.982, -0.411], [-1.896, 0.782, 0.744], [0.079, 1.893, 1.117], [2.367, 2.545, 0.435], [3.379, 1.559, -1.597], [2.092, -0.072, -2.943], [-0.196, -0.704, -2.268]]}

0.381 eV higher:
{"atoms": ["O", "C", "C", "C", "Cl", "C", "C", "C", "C", "C", "C", "H", "H", "H", "H", "H", "H", "H", "H", "H", "H", "H"],
 "positions": [[-1.014, -0.696, 2.628], [-0.653, -1.57, 1.565], [-1.612, -1.322, 0.42], [-1.567, 0.125, -0.055], [-2.784, 0.328, -1.369], [-0.205, 0.551, -0.526], [0.567, 1.425, 0.138], [1.811, 1.83, -0.156], [2.38, 1.276, -1.296], [1.656, 0.358, -2.053], [0.372, -0.004, -1.669], [-0.391, -0.817, 3.345], [0.375, -1.379, 1.242], [-0.728, -2.614, 1.878], [-2.628, -1.556, 0.738], [-1.358, -1.982, -0.411], [-1.896, 0.782, 0.744], [0.079, 1.893, 1.117], [2.367, 2.545, 0.435], [3.379, 1.559, -1.597], [2.092, -0.072, -2.943], [-0.196, -0.704, -2.268]]}

# O/N=C(\COC(F)(F)F)[C@H]1CO1

Relaxed:
{"atoms": ["O", "N", "C", "C", "O", "C", "F", "F", "F", "C", "C", "O", "H", "H", "H", "H", "H", "H"],
 "positions": [[-2.149, 1.43, -0.222], [-1.065, 1.533, 0.644], [-0.039, 0.894, 0.225], [0.053, 0.17, -1.09], [0.052, -1.263, -0.937], [-1.143, -1.843, -0.74], [-0.963, -3.152, -0.761], [-2.031, -1.524, -1.683], [-1.687, -1.518, 0.435], [1.143, 0.967, 1.112], [2.17, -0.077, 1.125], [2.398, 1.162, 0.449], [-2.822, 1.946, 0.229], [1.017, 0.387, -1.539], [-0.746, 0.476, -1.756], [0.995, 1.569, 1.999], [2.751, -0.217, 2.027], [2.062, -0.939, 0.482]]}

2.884 eV higher:
{"atoms": ["O", "N", "C", "C", "O", "C", "F", "F", "F", "C", "C", "O", "H", "H", "H", "H", "H", "H"],
 "positions": [[-2.149, 1.43, -0.222], [-1.373, 1.724, 0.771], [-0.039, 0.894, 0.225], [0.053, 0.17, -1.09], [0.052, -1.263, -0.937], [-1.143, -1.843, -0.74], [-0.963, -3.152, -0.761], [-2.031, -1.524, -1.683], [-1.687, -1.518, 0.435], [1.143, 0.967, 1.112], [2.17, -0.077, 1.125], [2.398, 1.162, 0.449], [-2.822, 1.946, 0.229], [1.017, 0.387, -1.539], [-0.746, 0.476, -1.756], [0.995, 1.569, 1.999], [2.751, -0.217, 2.027], [2.062, -0.939, 0.482]]}

# C#CCCSCC#C

0.595 eV higher:
{"atoms": ["C", "C", "C", "C", "S", "C", "C", "C", "H", "H", "H", "H", "H", "H", "H", "H"],
 "positions": [[2.801, -0.312, -2.146], [1.784, -0.595, -1.613], [0.418, -0.937, -0.883], [0.585, -0.763, 0.599], [-0.888, -1.141, 1.523], [-2.004, 0.061, 0.927], [-1.595, 1.39, 1.11], [-1.14, 2.521, 1.146], [3.681, -0.008, -2.645], [-0.34, -0.324, -1.306], [0.207, -2.011, -1.161], [1.394, -1.318, 1.034], [0.839, 0.251, 0.852], [-2.9, -0.124, 1.568], [-2.38, -0.198, -0.14], [-0.783, 3.549, 1.207]]}

Relaxed:
{"atoms": ["C", "C", "C", "C", "S", "C", "C", "C", "H", "H", "H", "H", "H", "H", "H", "H"],
 "positions": [[2.763, -0.28, -2.145], [1.728, -0.585, -1.61], [0.493, -0.943, -0.915], [0.626, -0.731, 0.592], [-0.839, -1.212, 1.524], [-2.03, 0.025, 0.928], [-1.55, 1.391, 1.06], [-1.11, 2.51, 1.147], [3.67, -0.011, -2.626], [-0.321, -0.331, -1.305], [0.239, -1.985, -1.116], [1.428, -1.352, 0.991], [0.863, 0.309, 0.813], [-2.921, -0.128, 1.536], [-2.299, -0.182, -0.107], [-0.738, 3.501, 1.232]]}

# Cc1ccc(CC#C[SiH3])cc1

Relaxed:
{"atoms": ["C", "C", "C", "C", "C", "C", "C", "C", "Si", "C", "C", "H", "H", "H", "H", "H", "H", "H", "H", "H", "H", "H", "H"],
 "positions": [[-2.308, -2.937, -1.432], [-1.209, -2.108, -0.827], [-1.18, -1.847, 0.542], [-0.178, -1.061, 1.098], [0.822, -0.516, 0.299], [1.903, 0.353, 0.901], [1.525, 1.766, 0.927], [1.196, 2.936, 0.94], [0.707, 4.684, 0.952], [0.798, -0.773, -1.069], [-0.205, -1.56, -1.623], [-3.14, -2.306, -1.748], [-1.953, -3.478, -2.306], [-2.694, -3.659, -0.715], [-1.945, -2.268, 1.181], [-0.172, -0.872, 2.164], [2.825, 0.246, 0.33], [2.118, 0.027, 1.919], [1.784, 5.496, 1.542], [-0.521, 4.854, 1.747], [0.459, 5.138, -0.427], [1.57, -0.359, -1.704], [-0.201, -1.757, -2.687]]}

0.286 eV higher:
{"atoms": ["C", "C", "C", "C", "C", "C", "C", "C", "Si", "C", "C", "H", "H", "H", "H", "H", "H", "H", "H", "H", "H", "H", "H"],
 "positions": [[-2.308, -2.937, -1.432], [-1.209, -2.108, -0.827], [-1.18, -1.847, 0.542], [-0.178, -1.061, 1.098], [0.822, -0.516, 0.299], [1.903, 0.353, 0.901], [1.525, 1.766, 0.927], [1.196, 2.936, 0.94], [0.732, 4.638, 1.09], [0.798, -0.773, -1.069], [-0.205, -1.56, -1.623], [-3.14, -2.306, -1.748], [-1.953, -3.478, -2.306], [-2.694, -3.659, -0.715], [-1.945, -2.268, 1.181], [-0.172, -0.872, 2.164], [2.825, 0.246, 0.33], [2.118, 0.027, 1.919], [1.784, 5.496, 1.542], [-0.521, 4.854, 1.747], [0.459, 5.138, -0.427], [1.57, -0.359, -1.704], [-0.201, -1.757, -2.687]]}

# CO[C@H]1C(=O)NC(=O)[C@H]1S

Relaxed:
{"atoms": ["C", "O", "C", "C", "O", "N", "C", "O", "C", "S", "H", "H", "H", "H", "H", "H", "H"],
 "positions": [[1.784, -1.901, -0.408], [0.471, -1.371, -0.554], [0.206, -0.305, 0.298], [0.817, 1.033, -0.142], [1.894, 1.226, -0.637], [-0.112, 2.005, 0.186], [-1.35, 1.505, 0.554], [-2.294, 2.164, 0.903], [-1.29, -0.004, 0.393], [-2.104, -0.432, -1.178], [1.944, -2.231, 0.622], [1.84, -2.756, -1.073], [2.537, -1.165, -0.68], [0.593, -0.506, 1.307], [0.061, 2.991, 0.07], [-1.783, -0.504, 1.221], [-3.216, 0.253, -0.883]]}

3.413 eV higher:
{"atoms": ["C", "O", "C", "C", "O", "N", "C", "O", "C", "S", "H", "H", "H", "H", "H", "H", "H"],
 "positions": [[1.894, -1.897, -0.379], [0.432, -1.411, -0.533], [0.166, -0.3, 0.251], [0.901, 1.074, -0.279], [1.949, 1.255, -0.607], [-0.084, 2.062, 0.231], [-1.307, 1.552, 0.618], [-2.335, 2.071, 0.889], [-1.117, -0.122, 0.414], [-2.079, -0.389, -1.192], [1.96, -2.218, 0.667], [1.855, -2.751, -1.118], [2.645, -1.062, -0.674], [0.571, -0.468, 1.367], [-0.073, 2.981, 0.045], [-1.952, -0.49, 1.335], [-3.215, 0.323, -1.0]]}

# NC(=O)[C@H](O)[C@H](O)C[C@@H]1CO1

1.788 eV higher:
{"atoms": ["N", "C", "O", "C", "O", "C", "O", "C", "C", "C", "O", "H", "H", "H", "H", "H", "H", "H", "H", "H", "H", "H"],
 "positions": [[-1.638, 2.197, 1.524], [-1.504, 0.957, 1.858], [-1.904, 0.621, 2.935], [-0.745, -0.036, 0.858], [-0.612, -1.256, 1.645], [0.646, 0.531, 0.402], [0.427, 1.535, -0.435], [1.322, -0.613, -0.256], [0.504, -1.318, -1.339], [1.185, -1.44, -2.665], [0.195, -0.463, -2.446], [-2.01, 2.943, 2.024], [-1.088, 2.474, 0.571], [-1.52, -0.155, -0.069], [-1.145, -1.156, 2.47], [1.099, 0.883, 1.291], [0.191, 1.201, -1.295], [2.299, -0.162, -0.602], [1.653, -1.302, 0.478], [-0.127, -2.021, -0.989], [2.112, -0.994, -2.892], [0.78, -2.201, -3.341]]}

Relaxed:
{"atoms": ["N", "C", "O", "C", "O", "C", "O", "C", "C", "C", "O", "H", "H", "H", "H", "H", "H", "H", "H", "H", "H", "H"],
 "positions": [[-1.62, 2.217, 1.424], [-1.489, 0.956, 1.871], [-1.897, 0.564, 2.955], [-0.803, -0.035, 0.932], [-0.654, -1.253, 1.611], [0.561, 0.47, 0.447], [0.38, 1.577, -0.433], [1.364, -0.637, -0.225], [0.59, -1.307, -1.325], [1.122, -1.433, -2.678], [0.146, -0.424, -2.385], [-2.001, 2.901, 2.051], [-1.11, 2.495, 0.601], [-1.447, -0.161, 0.051], [-1.127, -1.123, 2.448], [1.123, 0.845, 1.304], [0.247, 1.211, -1.318], [2.276, -0.192, -0.626], [1.638, -1.383, 0.519], [-0.176, -2.007, -1.013], [2.115, -1.058, -2.887], [0.762, -2.222, -3.324]]}

# [SiH3][C@H]1CC[C@@H]1S

4.500 eV higher:
{"atoms": ["Si", "C", "C", "C", "C", "S", "H", "H", "H", "H", "H", "H", "H", "H", "H", "H"],
 "positions": [[0.568, -1.288, -1.505], [-0.255, -0.531, -0.043], [0.857, -0.553, 1.151], [0.138, 1.14, 1.403], [-0.29, 0.897, -0.217], [-2.042, 1.853, -0.497], [-0.187, -1.138, -2.833], [1.809, -0.557, -1.929], [1.02, -2.72, -1.478], [-0.924, -1.11, 0.188], [1.771, -0.209, 0.777], [0.448, -0.942, 2.002], [-0.906, 0.889, 2.04], [0.781, 1.847, 1.828], [0.532, 1.614, -0.842], [-2.841, 0.942, -0.014]]}

Relaxed:
{"atoms": ["Si", "C", "C", "C", "C", "S", "H", "H", "H", "H", "H", "H", "H", "H", "H", "H"],
 "positions": [[0.57, -1.29, -1.671], [-0.165, -0.532, -0.131], [0.733, -0.35, 1.128], [0.048, 1.011, 1.382], [-0.389, 1.006, -0.095], [-1.969, 1.704, -0.592], [-0.35, -1.176, -2.82], [1.82, -0.566, -1.982], [0.891, -2.715, -1.45], [-1.095, -1.03, 0.151], [1.782, -0.225, 0.86], [0.651, -1.106, 1.905], [-0.816, 0.902, 2.036], [0.656, 1.847, 1.721], [0.347, 1.52, -0.715], [-2.713, 1.001, 0.272]]}